Conformers (calculated, gas phase, atoms numbered as in the SMILES, hydrogens last, ±0.1 kcal/mol)

CC(=O)N[C@H]1[C@@H](C)[C@](/C=N/O)(C(N)=O)[C@@H]1O

conformer	shape	energy above the lowest (kcal/mol)
1	C1-C2-N4-C5 -178°; C2-N4-C5-C6 -158°; C6-C8-C9-N10 99°; C9-N10-O11-H27 -178°; C6-C8-C12-N13 -125°; hydrogen bond N13-H···O16 1.88 Å; hydrogen bond O16-H···O3 1.93 Å	0.00
2	C1-C2-N4-C5 174°; C2-N4-C5-C6 70°; C6-C8-C9-N10 -64°; C9-N10-O11-H27 -178°; C6-C8-C12-N13 90°; hydrogen bond N13-H···N10 2.15 Å; hydrogen bond O16-H···O14 1.91 Å	1.82
3	C1-C2-N4-C5 175°; C2-N4-C5-C6 70°; C6-C8-C9-N10 -61°; C9-N10-O11-H27 -178°; C6-C8-C12-N13 90°; hydrogen bond N13-H···N10 2.17 Å; hydrogen bond O16-H···O14 1.92 Å	1.83
4	C1-C2-N4-C5 -176°; C2-N4-C5-C6 -158°; C6-C8-C9-N10 -35°; C9-N10-O11-H27 178°; C6-C8-C12-N13 -150°; hydrogen bond N13-H···O16 1.97 Å; hydrogen bond O16-H···O3 1.91 Å	2.33

CC(=O)N[C@H]1[C@H](C)C[C@]2(/C=N/O)C[C@@H](P(C)C)CN[C@H]12

conformer	shape	energy above the lowest (kcal/mol)
1	C1-C2-N4-C5 172°; C2-N4-C5-C6 168°; C8-C9-C10-N11 111°; C10-N11-O12-H33 -175°; C13-C14-P15-C16 -64°; C8 on C9 axial; C10 on C9 equatorial; P15 on C14 equatorial; C5 on C20 equatorial	0.00
2	C1-C2-N4-C5 176°; C2-N4-C5-C6 169°; C8-C9-C10-N11 -8°; C10-N11-O12-H33 176°; C13-C14-P15-C16 -59°; C8 on C9 axial; C10 on C9 equatorial; P15 on C14 equatorial; C5 on C20 equatorial	0.32
3	C1-C2-N4-C5 172°; C2-N4-C5-C6 168°; C8-C9-C10-N11 110°; C10-N11-O12-H33 -175°; C13-C14-P15-C16 47°; C8 on C9 axial; C10 on C9 equatorial; P15 on C14 equatorial; C5 on C20 equatorial	1.07
4	C1-C2-N4-C5 179°; C2-N4-C5-C6 92°; C8-C9-C10-N11 112°; C10-N11-O12-H33 -176°; C13-C14-P15-C16 -66°; C8 on C9 axial; C10 on C9 equatorial; P15 on C14 equatorial; C5 on C20 equatorial; hydrogen bond N4-H···N11 2.26 Å	1.95
5	C1-C2-N4-C5 177°; C2-N4-C5-C6 164°; C8-C9-C10-N11 -7°; C10-N11-O12-H33 176°; C13-C14-P15-C16 -68°; C8 on C9 axial; C10 on C9 equatorial; P15 on C14 equatorial; C5 on C20 equatorial	2.78

CC(=O)N[C@H]1[C@@H](C)C[C@]2(/C=N/O)C[C@H](P(C)C)CN[C@H]12

conformer	shape	energy above the lowest (kcal/mol)
1	C1-C2-N4-C5 180°; C2-N4-C5-C6 141°; C8-C9-C10-N11 -112°; C10-N11-O12-H33 179°; C13-C14-P15-C16 171°; C8 on C9 equatorial; C10 on C9 axial; P15 on C14 equatorial; C5 on C20 axial	0.00
2	C1-C2-N4-C5 177°; C2-N4-C5-C6 96°; C8-C9-C10-N11 90°; C10-N11-O12-H33 -177°; C13-C14-P15-C16 174°; hydrogen bond N4-H···N11 2.20 Å	0.57
3	C1-C2-N4-C5 -178°; C2-N4-C5-C6 85°; C8-C9-C10-N11 -111°; C10-N11-O12-H33 179°; C13-C14-P15-C16 61°; C8 on C9 equatorial; C10 on C9 axial; P15 on C14 equatorial; C5 on C20 axial	0.74
4	C1-C2-N4-C5 -177°; C2-N4-C5-C6 89°; C8-C9-C10-N11 -18°; C10-N11-O12-H33 -180°; C13-C14-P15-C16 171°; C8 on C9 equatorial; C10 on C9 axial; P15 on C14 equatorial; C5 on C20 axial	0.74
5	C1-C2-N4-C5 -178°; C2-N4-C5-C6 164°; C8-C9-C10-N11 -15°; C10-N11-O12-H33 -180°; C13-C14-P15-C16 -79°; C8 on C9 equatorial; C10 on C9 axial; P15 on C14 equatorial; C5 on C20 axial; hydrogen bond N19-H···O3 2.23 Å	1.54

CC(=O)N[C@H]1[C@@H](C)C[C@]2(/C=N/O)C[C@H](P(C)C)CN[C@@H]12

conformer	shape	energy above the lowest (kcal/mol)
1	C1-C2-N4-C5 178°; C2-N4-C5-C6 162°; C8-C9-C10-N11 -17°; C10-N11-O12-H33 176°; C13-C14-P15-C16 69°; C8 on C9 equatorial; C10 on C9 axial; P15 on C14 equatorial; C5 on C20 equatorial	0.00
2	C1-C2-N4-C5 175°; C2-N4-C5-C6 162°; C8-C9-C10-N11 -19°; C10-N11-O12-H33 177°; C13-C14-P15-C16 -46°; C8 on C9 equatorial; C10 on C9 axial; P15 on C14 equatorial; C5 on C20 equatorial	1.07
3	C1-C2-N4-C5 179°; C2-N4-C5-C6 95°; C8-C9-C10-N11 -17°; C10-N11-O12-H33 179°; C13-C14-P15-C16 69°; C8 on C9 equatorial; C10 on C9 axial; P15 on C14 equatorial; C5 on C20 equatorial	1.88
4	C1-C2-N4-C5 -179°; C2-N4-C5-C6 91°; C8-C9-C10-N11 119°; C10-N11-O12-H33 -178°; C13-C14-P15-C16 57°; C8 on C9 equatorial; C10 on C9 axial; P15 on C14 equatorial; C5 on C20 equatorial; hydrogen bond N4-H···N11 2.08 Å	2.91
5	C1-C2-N4-C5 180°; C2-N4-C5-C6 90°; C8-C9-C10-N11 110°; C10-N11-O12-H33 -178°; C13-C14-P15-C16 68°; C8 on C9 equatorial; C10 on C9 axial; P15 on C14 equatorial; C5 on C20 equatorial; hydrogen bond N4-H···N11 2.04 Å	2.94